## Deprotonation enthalpies (computed, gas phase, 298.15 K, from a machine-learned potential, ±0.02 eV)

### C=Cc1ccnc(N)c1

ion formed: atom; deprotonation enthalpy (eV)
- C=Cc1ccnc([NH-])c1: N; 15.599

### CN(C=O)CB(O)O

- CN(C=O)CB([O-])O: O; 15.514

### C=CCOC(=O)C(N)Cc1ccccc1

- C=CCOC(=O)[C-](N)Cc1ccccc1: C; 15.852
- C=CCOC(=O)C([NH-])Cc1ccccc1: N; 16.555

### C[Si](C)(C)c1c[nH]c2ccccc12

- C[Si](C)(C)c1c[n-]c2ccccc12: N; 14.964

### C#CCC=NCO

- C#CCC=NC[O-]: O; 15.730
- [C-]#CCC=NCO: C; 16.185

### CC(F)CS(C)(=O)=O

- CC(F)[CH-]S(C)(=O)=O: C; 15.435
- [CH2-]S(=O)(=O)CC(C)F: C; 15.715

### NC(=O)c1cc(S)cc(C(=O)O)c1

- NC(=O)c1cc([S-])cc(C(=O)O)c1: S; 14.267
- NC(=O)c1cc(S)cc(C(=O)[O-])c1: O; 14.352
- [NH-]C(=O)c1cc(S)cc(C(=O)O)c1: N; 15.022

### C=CC(N=C=O)C(=O)OC

- C=C[C-](N=C=O)C(=O)OC: C; 14.825